# Bond strengths, calculated (isolated molecules, 298.15 K, from a machine-learned potential, ±2 kJ/mol)

## ONCOc1c(Cl)cc(Cl)c(F)c1F

bond	radicals formed	bond dissociation enthalpy (kJ/mol)
C-O	[CH2]NO + [O]c1c(Cl)cc(Cl)c(F)c1F	265
N-O	[OH] (hydroxyl radical) + [NH]COc1c(Cl)cc(Cl)c(F)c1F	273
C-N	[NH]O + [CH2]Oc1c(Cl)cc(Cl)c(F)c1F	311
O-H	[O]NCOc1c(Cl)cc(Cl)c(F)c1F + [H] (hydrogen atom)	326
N-H	O[N]COc1c(Cl)cc(Cl)c(F)c1F + [H] (hydrogen atom)	360
C-Cl	ONCOc1[c]cc(Cl)c(F)c1F + [Cl] (chlorine atom)	400
C-Cl	ONCOc1c(Cl)c[c]c(F)c1F + [Cl] (chlorine atom)	402
C-H	ON[CH]Oc1c(Cl)cc(Cl)c(F)c1F + [H] (hydrogen atom)	410
C-O	[O]CNO + Fc1[c]c(Cl)cc(Cl)c1F	428
C-H	ONCOc1c(Cl)[c]c(Cl)c(F)c1F + [H] (hydrogen atom)	487
C-F	ONCOc1[c]c(F)c(Cl)cc1Cl + [F] (fluorine atom)	508
C-F	ONCOc1c(F)[c]c(Cl)cc1Cl + [F] (fluorine atom)	517

## ONCOc1nc[nH]n1

bond	radicals formed	bond dissociation enthalpy (kJ/mol)
N-O	[OH] (hydroxyl radical) + [NH]COc1nc[nH]n1	269
C-O	[CH2]NO + [O]c1nc[nH]n1	291
C-N	[NH]O + [CH2]Oc1nc[nH]n1	307
O-H	[O]NCOc1nc[nH]n1 + [H] (hydrogen atom)	324
N-H	O[N]COc1nc[nH]n1 + [H] (hydrogen atom)	360
C-H	ON[CH]Oc1nc[nH]n1 + [H] (hydrogen atom)	408
N-H	ONCOC1=N[N]C=N1 + [H] (hydrogen atom)	410
C-O	[O]CNO + [c]1nc[nH]n1	465
C-H	ONCOc1n[c][nH]n1 + [H] (hydrogen atom)	495

## ONCSC1CSCC1C#Cc1ncn[nH]1

bond	radicals formed	bond dissociation enthalpy (kJ/mol)
N-O	[OH] (hydroxyl radical) + [NH]CSC1CSCC1C#Cc1ncn[nH]1	265
C-N	[NH]O + [CH2]SC1CSCC1C#Cc1ncn[nH]1	282
C-S	[CH2]NO + [S]C1CSCC1C#Cc1ncn[nH]1	308
O-H	[O]NCSC1CSCC1C#Cc1ncn[nH]1 + [H] (hydrogen atom)	311
C-S	ONC[S] + C(#CC1[CH]CSC1)c1ncn[nH]1	320
N-H	O[N]CSC1CSCC1C#Cc1ncn[nH]1 + [H] (hydrogen atom)	339
C-H	ONCSC1CSC[C]1C#Cc1ncn[nH]1 + [H] (hydrogen atom)	345
C-H	ONCSC1[CH]SCC1C#Cc1ncn[nH]1 + [H] (hydrogen atom)	379
C-H	ON[CH]SC1CSCC1C#Cc1ncn[nH]1 + [H] (hydrogen atom)	380
C-H	ONCSC1CS[CH]C1C#Cc1ncn[nH]1 + [H] (hydrogen atom)	385
C-H	ONCS[C]1CSCC1C#Cc1ncn[nH]1 + [H] (hydrogen atom)	406
N-H	ONCSC1CSCC1C#CC1=NC=N[N]1 + [H] (hydrogen atom)	442
C-H	ONCSC1CSCC1C#Cc1n[c]n[nH]1 + [H] (hydrogen atom)	496
C-C	ONCSC1[CH]CSC1 + [C]#Cc1ncn[nH]1	524
C-C	[C]#CC1CSCC1SCNO + [c]1ncn[nH]1	616

## ONCc1cnon1

bond	radicals formed	bond dissociation enthalpy (kJ/mol)
C-N	[NH]O + [CH2]c1cnon1	252
N-O	[OH] (hydroxyl radical) + [NH]Cc1cnon1	264
O-H	[O]NCc1cnon1 + [H] (hydrogen atom)	319
N-H	O[N]Cc1cnon1 + [H] (hydrogen atom)	342
C-H	ON[CH]c1cnon1 + [H] (hydrogen atom)	365
C-C	[CH2]NO + [c]1cnon1	445
C-H	ONCc1[c]non1 + [H] (hydrogen atom)	501

## ONCc1cocn1

bond	radicals formed	bond dissociation enthalpy (kJ/mol)
C-N	[NH]O + [CH2]c1cocn1	248
N-O	[OH] (hydroxyl radical) + [NH]Cc1cocn1	267
O-H	[O]NCc1cocn1 + [H] (hydrogen atom)	319
N-H	O[N]Cc1cocn1 + [H] (hydrogen atom)	346
C-H	ON[CH]c1cocn1 + [H] (hydrogen atom)	356
C-C	[CH2]NO + [c]1cocn1	445
C-H	ONCc1co[c]n1 + [H] (hydrogen atom)	497
C-H	ONCc1[c]ocn1 + [H] (hydrogen atom)	509

## ONCc1nnsn1

bond	radicals formed	bond dissociation enthalpy (kJ/mol)
C-N	[NH]O + [CH2]c1nnsn1	250
N-O	[OH] (hydroxyl radical) + [NH]Cc1nnsn1	270
O-H	[O]NCc1nnsn1 + [H] (hydrogen atom)	325
N-H	O[N]Cc1nnsn1 + [H] (hydrogen atom)	347
C-H	ON[CH]c1nnsn1 + [H] (hydrogen atom)	347
C-C	[CH2]NO + [c]1nnsn1	437

## ONc1c[nH]nn1

bond	radicals formed	bond dissociation enthalpy (kJ/mol)
N-O	[OH] (hydroxyl radical) + [NH]c1c[nH]nn1	205
O-H	[O]Nc1c[nH]nn1 + [H] (hydrogen atom)	306
N-H	O[N]c1c[nH]nn1 + [H] (hydrogen atom)	320
C-N	[NH]O + [c]1c[nH]nn1	378
N-H	ONC1=C[N]N=N1 + [H] (hydrogen atom)	387
C-H	ONc1[c][nH]nn1 + [H] (hydrogen atom)	483

## ONc1cc(F)cnn1

bond	radicals formed	bond dissociation enthalpy (kJ/mol)
N-O	[OH] (hydroxyl radical) + [NH]c1cc(F)cnn1	231
O-H	[O]Nc1cc(F)cnn1 + [H] (hydrogen atom)	307
N-H	O[N]c1cc(F)cnn1 + [H] (hydrogen atom)	325
C-N	[NH]O + Fc1c[c]nnc1	361
C-H	ONc1cc(F)[c]nn1 + [H] (hydrogen atom)	463
C-H	ONc1[c]c(F)cnn1 + [H] (hydrogen atom)	483
C-F	ONc1c[c]cnn1 + [F] (fluorine atom)	521